Bonds broken and formed (computed, isolated molecules, 298.15 K, bond dissociation enthalpies in kJ/mol, machine-learned potential, ±2 kJ/mol)

C=CC(CC(=O)O)SC=CCF + ClCl (chlorine) -> O=C(O)CCl + C=CC(Cl)SC=CCF: ΔH -59.9 kJ/mol
  broken: C-C in C=CC(CC(=O)O)SC=CCF 285.6, Cl-Cl in ClCl (chlorine) 242.0
  formed: C-Cl in O=C(O)CCl 317.5, C-Cl in C=CC(Cl)SC=CCF 270.0

C=CC(CC(=O)O)SC=CO + O (water) -> O=C(O)CO + C=CCSC=CO: ΔH 62.6 kJ/mol
  broken: C-C in C=CC(CC(=O)O)SC=CO 293.8, O-H in O (water) 496.4
  formed: C-O in O=C(O)CO 379.1, C-H in C=CCSC=CO 348.5

C=CC(CCl)SC=CCl + S (hydrogen sulfide) -> C=CC(S)CCl + SC=CCl: ΔH 9.9 kJ/mol
  broken: C-S in C=CC(CCl)SC=CCl 218.3, S-H in S (hydrogen sulfide) 380.5
  formed: C-S in C=CC(S)CCl 250.9, S-H in SC=CCl 338.0